Bond dissociation enthalpy by substituent (computed, isolated molecules, 298.15 K, ±0.02 eV)

substituent,molecule,product,bond dissociation enthalpy (eV)
cyclopropyl,CC(=O)NCC(N)CC1CC1,CC(=O)NC[C](N)CC1CC1 + [H],4.019
dimethylamino,CC(=O)NCC(N)CN(C)C,CC(=O)NC[C](N)CN(C)C + [H],3.889
methoxycarbonyl,COC(=O)CC(N)CNC(C)=O,COC(=O)C[C](N)CNC(C)=O + [H],3.982
methoxy,COCC(N)CNC(C)=O,COC[C](N)CNC(C)=O + [H],4.014
cyano,CC(=O)NCC(N)CC#N,CC(=O)NC[C](N)CC#N + [H],3.960
phenyl,CC(=O)NCC(N)Cc1ccccc1,CC(=O)NC[C](N)Cc1ccccc1 + [H],3.891
methylsulfonyl,CC(=O)NCC(N)CS(C)(=O)=O,CC(=O)NC[C](N)CS(C)(=O)=O + [H],3.717
fluoro,CC(=O)NCC(N)CF,CC(=O)NC[C](N)CF + [H],3.854
amino,CC(=O)NCC(N)CN,CC(=O)NC[C](N)CN + [H],3.962
ethyl,CCCC(N)CNC(C)=O,CCC[C](N)CNC(C)=O + [H],3.952
ethynyl,C#CCC(N)CNC(C)=O,C#CC[C](N)CNC(C)=O + [H],3.979
chloro,CC(=O)NCC(N)CCl,CC(=O)NC[C](N)CCl + [H],3.731